Enthalpies of isomers of C6H10NOP (calculated, gas phase, 298.15 K, machine-learned potential, ±0.8 kJ/mol)

isomer,relative enthalpy (kJ/mol)
C#CC/C(=N\O)P(C)C,0.0
C#CC/C(=N/O)P(C)C,4.2